## Calculated enthalpies of isomers of C19H31NO (gas phase, 298.15 K, ±4 kJ/mol)

isomer: relative enthalpy (kJ/mol)
CC(C)(CC[C@@H]1Cc2ccoc2C1)[C@H]1CCCCCNC1: 245
C(=N\[C@@]12CCCC[C@@H]1CC2)/[C@@H]1OCCC[C@@H]2CCCC[C@H]21: 218
CCC[C@@H]1C[C@@H]1[C@@H](N)CCc1cc(C(C)(C)C)ccc1O: 154
O=C(NC1CC1)[C@@]12CCCC[C@H]1CC[C@@H]1CCCCC[C@@H]12: 123
O=C(N[C@@]12CCC[C@@H]1CC[C@H]1CCC[C@H]12)C1CCCCC1: 0